# Computed proton affinities of O=P(O)(O)CF (gas phase, 298.15 K, ±0.018 eV)

{"ion_formed": "OP(O)(=[OH+])CF", "atom": "O", "proton_affinity_ev": 8.575}
{"ion_formed": "O=P(O)([OH2+])CF", "atom": "O", "proton_affinity_ev": 7.199}